**Calculated conformers of C=C[C@@H](C=O)C[C@@H](C=C)C(=C)C (isolated molecules, atoms numbered as in the SMILES, hydrogens last, ±0.004 eV)**

conformer: shape | relative energy (eV)
1: C1-C2-C3-C4 107°; C2-C3-C4-O5 121°; C2-C3-C6-C7 64°; C3-C6-C7-C8 64°; C6-C7-C8-C9 -119° | 0.000
2: C1-C2-C3-C4 109°; C2-C3-C4-O5 108°; C2-C3-C6-C7 177°; C3-C6-C7-C8 -177°; C6-C7-C8-C9 2° | 0.011
3: C1-C2-C3-C4 109°; C2-C3-C4-O5 108°; C2-C3-C6-C7 176°; C3-C6-C7-C8 -176°; C6-C7-C8-C9 -119° | 0.021
4: C1-C2-C3-C4 107°; C2-C3-C4-O5 125°; C2-C3-C6-C7 65°; C3-C6-C7-C8 70°; C6-C7-C8-C9 15° | 0.044
5: C1-C2-C3-C4 127°; C2-C3-C4-O5 8°; C2-C3-C6-C7 69°; C3-C6-C7-C8 67°; C6-C7-C8-C9 -120° | 0.060